# Isomers (computed, isolated molecules, 298.15 K, ±0.9 kJ/mol)

## C8H16N2

| isomer | enthalpy above the lowest of these (kJ/mol) |
| --- | --- |
| C=C[C@@H](CN)N/C=C/CC | 0.0 |
| C=C[C@@H](CN)N/C=C\CC | 1.6 |

## C16H26N2OS

| isomer | enthalpy above the lowest of these (kJ/mol) |
| --- | --- |
| CC(=O)[C@@H]1NC[C@@H]2CCC[C@@H]2[C@H]1C[C@@H]1N[C@@H]2CSC[C@H]12 | 0.0 |
| CC(=O)[C@@H]1NC[C@@H]2CCC[C@@H]2[C@H]1C[C@H]1N[C@H]2CSC[C@H]21 | 10.3 |
| CC(=O)[C@@H]1NC[C@@H]2CCC[C@@H]2[C@H]1C[C@H]1N[C@@H]2CSC[C@H]21 | 85.7 |
| CC(=O)[C@@H]1NC[C@@H]2CCC[C@@H]2[C@@H]1C[C@H]1N[C@@H]2CSC[C@H]21 | 90.2 |

## C10H13N

| isomer | enthalpy above the lowest of these (kJ/mol) |
| --- | --- |
| C=C(/C=C/C1CCC1)CC#N | 0.0 |
| C=C(/C=C\C1CCC1)CC#N | 17.9 |